Geometry of COC(=O)[C@]1(N[C@H](N)CCc2nnno2)CC[C@@H](Br)CN1, C11H19BrN6O3 (calculated, isolated molecules, Å, at the energy minimum)

40
COC(=O)[C@]1(N[C@H](N)CCc2nnno2)CC[C@@H](Br)CN1 C11H19BrN6O3
C 4.3198 -1.3288 -1.2521
O 3.1321 -1.3754 -0.4457
C 2.3667 -0.2803 -0.5191
O 2.6360 0.6793 -1.1963
C 1.1634 -0.3148 0.4324
N 0.0211 0.3754 -0.1367
C -0.7070 -0.3309 -1.1997
N 0.0655 -0.9031 -2.2859
C -1.7334 0.6358 -1.7718
C -2.7508 1.0754 -0.7285
C -3.7053 2.0798 -1.2579
N -3.6244 2.7497 -2.3663
N -4.7465 3.5518 -2.3559
N -5.4407 3.3790 -1.3358
O -4.7838 2.3880 -0.5493
C 1.6248 0.4608 1.6839
C 0.6055 0.3439 2.8137
C 0.3266 -1.1199 3.0840
Br -1.0183 -1.3079 4.4844
C -0.1640 -1.8159 1.8252
N 0.7847 -1.6891 0.7222
H 4.9445 -0.4941 -0.9468
H 4.0545 -1.2143 -2.2993
H 4.8231 -2.2729 -1.0824
H 0.3491 1.2684 -0.4904
H -1.2253 -1.1663 -0.7287
H 0.6364 -1.6659 -1.9463
H 0.6694 -0.2125 -2.7133
H -1.2224 1.5099 -2.1840
H -2.2359 0.1477 -2.6044
H -3.3229 0.2208 -0.3628
H -2.2493 1.5052 0.1396
H 2.5866 0.0514 2.0069
H 1.7880 1.5067 1.4186
H -0.3245 0.8332 2.5242
H 0.9800 0.8344 3.7112
H 1.2096 -1.6217 3.4788
H -0.3345 -2.8746 2.0103
H -1.1143 -1.3700 1.5285
H 1.6156 -2.2380 0.8953

Rotational constants (GHz): 0.235, 0.147, 0.098